# Enthalpies of homolysis (computed, gas phase, 298.15 K, machine-learned potential, ±0.5 kcal/mol)

## NC(CF)C[N+](=O)[O-]

bond: radicals formed; enthalpy of homolysis (kcal/mol)
C-F: [CH2]C(N)C[N+](=O)[O-] + [F]; 113.8
N-H: [NH]C(CF)C[N+](=O)[O-] + [H]; 102.5
C-H: NC([CH]F)C[N+](=O)[O-] + [H]; 100.6
C-H: NC([CH][N+](=O)[O-])CF + [H]; 96.9
C-H: N[C](CF)C[N+](=O)[O-] + [H]; 89.4
C-N: [NH2] + O=[N+]([O-])C[CH]CF; 87.5
C-C: N[CH]CF + [CH2][N+](=O)[O-]; 82.1
C-C: N[CH]C[N+](=O)[O-] + [CH2]F; 82.0
C-N: [CH2]C(N)CF + O=[N+][O-]; 61.2

## NCCNS(=O)(=O)CF

C-F: [CH2]S(=O)(=O)NCCN + [F]; 109.1
N-H: NCC[N]S(=O)(=O)CF + [H]; 103.3
C-H: NCCNS(=O)(=O)[CH]F + [H]; 100.5
N-H: [NH]CCNS(=O)(=O)CF + [H]; 100.2
C-N: [CH2]CN + [NH]S(=O)(=O)CF; 94.7
C-H: NC[CH]NS(=O)(=O)CF + [H]; 94.0
C-H: N[CH]CNS(=O)(=O)CF + [H]; 93.7
C-N: [NH2] + [CH2]CNS(=O)(=O)CF; 88.5
C-C: [CH2]N + [CH2]NS(=O)(=O)CF; 80.3
N-S: [NH]CCN + O=[S](=O)CF; 77.5
C-S: NCCN[S](=O)=O + [CH2]F; 70.0

## C=CC1COC(SC)C1

C-H: [CH]=CC1COC(SC)C1 + [H]; 111.4
C-H: C=[C]C1COC(SC)C1 + [H]; 108.6
C-C: [CH]=C + CSC1C[CH]CO1; 98.9
C-H: C=CC1[CH]C(SC)OC1 + [H]; 97.8
C-H: C=CC1[CH]OC(SC)C1 + [H]; 94.7
C-H: [CH2]SC1CC(C=C)CO1 + [H]; 94.7
C-H: C=CC1CO[C](SC)C1 + [H]; 91.8
C-H: C=C[C]1COC(SC)C1 + [H]; 83.3
C-S: C=CC1COC([S])C1 + [CH3]; 75.2
C-S: C=CC1C[CH]OC1 + C[S]; 70.5

## CCOC(=O)C(N)Cl

N-H: CCOC(=O)C([NH])Cl + [H]; 106.2
C-H: [CH2]COC(=O)C(N)Cl + [H]; 103.1
C-O: CC[O] + NC(Cl)[C]=O; 101.9
C-H: C[CH]OC(=O)C(N)Cl + [H]; 98.4
C-O: [CH2]C + NC(Cl)C([O])=O; 93.2
C-C: [CH3] + [CH2]OC(=O)C(N)Cl; 91.2
C-C: CCO[C]=O + N[CH]Cl; 86.8
C-H: CCOC(=O)[C](N)Cl + [H]; 84.9
C-N: CCOC(=O)[CH]Cl + [NH2]; 83.9
C-Cl: CCOC(=O)[CH]N + [Cl]; 67.2